Geometry and vibrations (calculated, isolated molecules, Å, at the energy minimum):

C1CC[C@@H]2NCC[C@@H]3CCN[C@@H]3[C@@H]2SC1, C12H22N2S

Vibrational wavenumbers, cm⁻¹: 74, 93, 94, 114, 139, 162, 206, 222, 255, 279, 300, 310, 334, 371, 410, 452, 503, 529, 558, 606, 656, 699, 710, 724, 757, 777, 780, 802, 821, 864, 869, 902, 919, 934, 952, 976, 993, 1004, 1026, 1034, 1053, 1061, 1091, 1102, 1119, 1135, 1147, 1169, 1184, 1197, 1211, 1218, 1231, 1246, 1262, 1273, 1274, 1296, 1301, 1313, 1324, 1332, 1339, 1351, 1362, 1372, 1380, 1384, 1386, 1389, 1398, 1406, 1407, 1468, 1468, 1481, 1483, 1489, 1495, 1500, 1502, 1523, 1536, 2988, 3005, 3018, 3020, 3024, 3025, 3031, 3039, 3047, 3052, 3054, 3062, 3064, 3066, 3071, 3086, 3092, 3092, 3107, 3111, 3518, 3545
Zero-point energy: 885.1 kJ/mol
Entropy at 298.15 K (vibrations below 60 cm^-1 counted as 60): 481.7 J/(mol K)
Rotational constants (GHz): 0.856, 0.480, 0.376

37
C1CC[C@@H]2NCC[C@@H]3CCN[C@@H]3[C@@H]2SC1
H -2.6120 0.4594 1.4423
C -0.7204 2.8618 1.1464
H -2.6119 3.2302 0.2279
H -0.8979 -4.0918 -1.3596
H -0.0076 -3.5775 0.5711
H 1.0899 1.8452 -0.5095
H 3.0473 -0.2207 0.0971
C -0.9050 -3.0187 -1.1725
H -0.5096 1.4043 2.7330
H -0.4500 -1.4412 -2.5974
H 0.9151 2.3871 2.4460
H -2.7324 2.7516 1.9065
C 2.5155 0.4224 -0.6097
H 2.5139 -0.6830 -2.4596
C -2.5494 1.1085 0.5686
H -0.6552 3.8304 1.6449
N -0.4861 -2.7604 0.2202
S -1.4007 0.3037 -0.5753
C 1.1500 -1.6939 -1.1609
H -0.2733 3.0140 0.1645
N 1.6567 1.3249 0.1490
H 1.2035 -1.8310 1.0018
C -0.2150 -0.3347 0.6515
H 0.4965 -2.8983 -2.8626
H -0.8329 -0.6290 1.5039
C 0.1088 1.8492 1.9476
H -1.9222 -2.6604 -1.3178
H -3.5251 1.0818 0.0849
H 1.4421 0.2015 1.8498
H 1.9334 -2.4515 -1.0567
C 1.8025 -0.4153 -1.6743
C 0.4640 -1.6406 0.2191
H 1.0483 0.2197 -2.1479
C 0.7842 0.7267 1.1460
C -2.2046 2.5429 0.9715
H 3.2720 1.0401 -1.0962
C 0.0676 -2.2573 -2.0933

C=C[C@H]1C=C[C@@H](C=O)C=C1, C9H10O

Vibrational wavenumbers, cm⁻¹: 35, 61, 86, 153, 225, 316, 330, 346, 450, 468, 559, 578, 615, 677, 733, 762, 876, 913, 939, 944, 958, 1000, 1002, 1015, 1019, 1043, 1078, 1115, 1150, 1186, 1219, 1255, 1284, 1316, 1351, 1364, 1400, 1401, 1437, 1454, 1676, 1683, 1719, 1778, 2916, 3017, 3065, 3141, 3151, 3161, 3162, 3181, 3183, 3237
Zero-point energy: 431.8 kJ/mol
Entropy at 298.15 K (vibrations below 60 cm^-1 counted as 60): 404.2 J/(mol K)
Rotational constants (GHz): 2.816, 0.765, 0.757

20
C=C[C@H]1C=C[C@@H](C=O)C=C1
C 0.8318 -3.1321 -0.3803
C -0.5049 -1.0063 -0.3368
H -0.0251 -3.6931 -0.7308
H 1.6157 -1.2759 0.2071
H -1.2821 -1.6928 -0.6879
O 1.1059 3.6069 1.0247
H 1.7534 -3.6742 -0.2271
C -0.4565 1.9318 0.2480
H 1.6776 1.6886 0.7891
C -0.2877 0.0499 -1.3830
H -0.1311 -0.2994 -2.3961
H -1.2819 -1.1014 1.7290
C -0.9335 0.9002 1.2293
H -1.1339 2.7871 0.2249
H -0.1060 2.0632 -1.9320
C -0.9443 -0.4074 0.9692
C -0.2754 1.3584 -1.1277
C 0.8870 2.4603 0.7284
C 0.7483 -1.8241 -0.1454
H -1.2575 1.2604 2.1973

C=C[C@H]1C=C[C@H](C=O)C=C1, C9H10O

Vibrational wavenumbers, cm⁻¹: 33, 51, 84, 145, 217, 320, 329, 360, 449, 451, 528, 579, 638, 677, 731, 763, 878, 920, 940, 945, 952, 1000, 1004, 1019, 1022, 1048, 1082, 1118, 1152, 1186, 1223, 1254, 1281, 1317, 1341, 1360, 1401, 1402, 1440, 1456, 1678, 1685, 1722, 1778, 2921, 3006, 3057, 3142, 3152, 3158, 3159, 3178, 3180, 3238
Zero-point energy: 431.5 kJ/mol
Entropy at 298.15 K (vibrations below 60 cm^-1 counted as 60): 404.7 J/(mol K)
Rotational constants (GHz): 4.235, 0.691, 0.632

20
C=C[C@H]1C=C[C@H](C=O)C=C1
H -2.4501 0.2836 -1.8702
C 2.1644 -0.0626 0.6845
H -1.7408 1.9840 0.7990
C 0.2256 -1.1918 -0.3443
H 1.9136 -0.3104 1.7107
C 3.4379 0.0817 0.3236
H 3.7061 0.3291 -0.6954
C -1.9642 -0.1450 0.2495
C -2.9369 0.0790 -0.8984
H 0.7996 -2.0744 -0.5993
C 0.9934 0.0971 -0.2521
O -4.1365 0.0488 -0.7923
H -1.5538 -2.2775 -0.1626
H 0.6143 2.1834 0.3626
H 1.4027 0.3379 -1.2397
C -1.1844 1.1214 0.4539
C -1.0786 -1.3068 -0.0935
H -2.5741 -0.3678 1.1274
H 4.2417 -0.0427 1.0342
C 0.1200 1.2329 0.2024

CN(C)C[C@@](N)(O)CCl, C5H13ClN2O

Vibrational wavenumbers, cm⁻¹: 49, 90, 107, 186, 207, 250, 262, 270, 337, 344, 384, 400, 438, 448, 520, 601, 654, 774, 830, 867, 901, 919, 965, 1058, 1068, 1074, 1103, 1124, 1128, 1178, 1205, 1271, 1284, 1310, 1333, 1359, 1392, 1443, 1454, 1467, 1486, 1490, 1499, 1505, 1516, 1527, 1642, 2958, 2965, 3005, 3082, 3088, 3091, 3095, 3129, 3161, 3165, 3486, 3578, 3594
Zero-point energy: 503.1 kJ/mol
Entropy at 298.15 K (vibrations below 60 cm^-1 counted as 60): 422.0 J/(mol K)
Rotational constants (GHz): 2.196, 0.766, 0.722

22
CN(C)C[C@@](N)(O)CCl
C -2.0064 -0.5690 -1.5011
H 0.5859 0.8028 -1.0971
C -0.8153 -0.7790 -0.5692
H -2.5213 -1.5134 -1.6536
H -2.6926 0.1632 -1.0875
H -0.4355 2.1114 1.8263
H 1.0634 1.6742 2.6524
H 0.4292 -1.5361 -1.9978
H 1.9500 -0.9826 0.3957
H -0.7899 -0.9347 1.3090
N 0.1394 -1.7644 -1.0537
N 0.5906 0.4802 1.0102
C 0.5879 1.7730 1.6780
C 1.9579 -0.0128 0.8821
H 1.1319 2.5380 1.1064
O -1.3928 -1.2552 0.6150
H -0.8518 1.3299 -0.2176
H 2.5781 0.6784 0.2933
H -0.3176 -2.6679 -1.0818
C -0.0949 0.5474 -0.2769
H 2.3972 -0.1095 1.8735
Cl -1.4934 0.0261 -3.1055

OB(O)[C@]12CCCCC[C@H]1CCCCC2, C12H23BO2

Vibrational wavenumbers, cm⁻¹: 43, 90, 114, 127, 142, 172, 196, 242, 252, 286, 286, 310, 336, 345, 363, 430, 453, 458, 496, 505, 522, 534, 572, 607, 681, 695, 754, 780, 800, 830, 839, 859, 885, 918, 930, 955, 968, 977, 988, 1007, 1019, 1033, 1055, 1059, 1082, 1093, 1106, 1132, 1135, 1139, 1160, 1213, 1221, 1222, 1232, 1257, 1260, 1278, 1303, 1306, 1317, 1337, 1350, 1362, 1366, 1377, 1384, 1389, 1392, 1393, 1398, 1406, 1406, 1413, 1426, 1485, 1489, 1492, 1493, 1495, 1496, 1504, 1512, 1513, 1516, 2988, 3000, 3012, 3014, 3017, 3020, 3023, 3025, 3026, 3036, 3040, 3042, 3046, 3056, 3057, 3059, 3064, 3067, 3072, 3074, 3085, 3842, 3883
Zero-point energy: 911.0 kJ/mol
Entropy at 298.15 K (vibrations below 60 cm^-1 counted as 60): 489.4 J/(mol K)
Rotational constants (GHz): 0.754, 0.558, 0.414

38
OB(O)[C@]12CCCCC[C@H]1CCCCC2
H -0.3382 -1.5676 -1.6502
C 1.5985 0.8814 -2.3051
H 2.1242 -2.5229 -1.7987
H -1.3844 -0.2647 2.5390
C -1.5492 2.1204 0.7300
H 0.5181 2.7019 0.7964
C -0.0692 1.7942 0.9526
B 0.7500 -1.2882 1.5930
O 1.9344 -0.7569 2.0109
H -0.5544 -2.6953 1.9811
H -3.5078 1.3236 1.0953
H 0.1822 2.2467 -1.4824
H -1.9946 -0.4066 -0.4299
H -2.9779 -0.7549 2.0432
C -2.5198 1.2781 1.5590
H 2.7924 -0.6780 -3.1539
O 0.2898 -2.3719 2.2960
H 1.0697 -0.9122 -3.3568
C 0.3973 -1.6819 -0.8465
H -2.6275 1.7178 2.5529
H 0.1018 1.5043 1.9933
C 0.5123 0.7296 0.0070
H 1.5858 0.7270 0.2084
C -1.5092 -0.8196 0.4613
H -0.5249 0.7145 -1.9239
H 1.5395 1.4439 -3.2398
C 0.3567 1.1684 -1.4609
C -2.1046 -0.1834 1.7217
H 2.4684 1.2689 -1.7664
H -1.7809 2.0054 -0.3302
H -1.7651 -1.8856 0.4434
C 1.8319 -0.5859 -2.6422
H 0.2636 -2.7036 -0.4784
H -1.7299 3.1724 0.9571
C 1.7972 -1.5409 -1.4517
H 2.5165 -1.2289 -0.6898
C 0.0216 -0.7075 0.3036
H 2.2858 -1.2417 2.7617

NC(=O)[C@@H]1CC[C@@H]1c1ccc(Cl)cc1, C11H12ClNO

Vibrational wavenumbers, cm⁻¹: 35, 57, 66, 89, 133, 186, 223, 274, 276, 329, 368, 388, 417, 417, 483, 522, 539, 578, 630, 645, 718, 723, 753, 770, 808, 842, 848, 893, 925, 956, 964, 985, 1004, 1034, 1042, 1065, 1084, 1121, 1127, 1130, 1193, 1202, 1232, 1241, 1262, 1270, 1282, 1288, 1308, 1328, 1376, 1428, 1444, 1476, 1498, 1533, 1618, 1632, 1645, 1758, 3060, 3076, 3081, 3086, 3140, 3154, 3171, 3196, 3210, 3213, 3590, 3723
Zero-point energy: 551.2 kJ/mol
Entropy at 298.15 K (vibrations below 60 cm^-1 counted as 60): 471.3 J/(mol K)
Rotational constants (GHz): 1.353, 0.329, 0.306

26
NC(=O)[C@@H]1CC[C@@H]1c1ccc(Cl)cc1
C -1.6297 -0.2041 -1.0500
H 2.9974 1.7301 0.9933
H 0.4034 -0.9369 -2.4142
H 0.4442 -2.4942 1.0047
Cl 4.7803 -0.4124 1.5229
C -2.8514 0.5467 -0.4865
C 1.0000 -1.5650 0.9927
C 1.0620 0.8188 0.7497
N 0.2308 0.0371 -2.5797
C -2.0808 0.7650 0.8323
C -1.1393 -0.3934 0.4355
C 2.4309 0.8106 0.9903
C -0.6991 0.6932 -1.8296
H -1.5583 -1.3355 0.7918
H 2.8834 -2.5208 1.4276
H -2.6198 0.6541 1.7703
H -1.8095 -1.1279 -1.5989
H 0.5713 1.7607 0.5483
O -0.7563 1.9088 -1.7880
H 0.9901 0.5881 -2.9403
C 3.0737 -0.3966 1.2274
H -1.5677 1.7232 0.8174
C 0.3255 -0.3680 0.7448
H -3.1515 1.4349 -1.0336
H -3.6981 -0.1251 -0.3611
C 2.3686 -1.5916 1.2328